Effects of one substituent, computed (isolated molecules, 298.15 K, from a machine-learned potential, ±2 kJ/mol)

**Bond dissociation enthalpy**

substituent      molecule                   product                             bond dissociation enthalpy (kJ/mol)
chloro           N#CN1CCN(Cl)CC1            N#CN1[CH]CN(Cl)CC1 + [H]            399
acetyl           CC(=O)N1CCN(C#N)CC1        CC(=O)N1C[CH]N(C#N)CC1 + [H]        399
H                N#CN1CCNCC1                N#CN1[CH]CNCC1 + [H]                400
carbamoyl        N#CN1CCN(C(N)=O)CC1        N#CN1[CH]CN(C(N)=O)CC1 + [H]        400
amino            N#CN1CCN(N)CC1             N#CN1[CH]CN(N)CC1 + [H]             400
hydroxy          N#CN1CCN(O)CC1             N#CN1[CH]CN(O)CC1 + [H]             401
bromo            N#CN1CCN(Br)CC1            N#CN1[CH]CN(Br)CC1 + [H]            401
ethyl            CCN1CCN(C#N)CC1            CCN1C[CH]N(C#N)CC1 + [H]            401
vinyl            C=CN1CCN(C#N)CC1           C=CN1C[CH]N(C#N)CC1 + [H]           401
methoxy          CON1CCN(C#N)CC1            CON1C[CH]N(C#N)CC1 + [H]            401
aminomethyl      N#CN1CCN(CN)CC1            N#CN1[CH]CN(CN)CC1 + [H]            401
tert-butyl       CC(C)(C)N1CCN(C#N)CC1      CC(C)(C)N1C[CH]N(C#N)CC1 + [H]      401
methyl           CN1CCN(C#N)CC1             CN1C[CH]N(C#N)CC1 + [H]             401
mercapto         N#CN1CCN(S)CC1             N#CN1[CH]CN(S)CC1 + [H]             401
cyclopropyl      N#CN1CCN(C2CC2)CC1         N#CN1[CH]CN(C2CC2)CC1 + [H]         401
hydroxymethyl    N#CN1CCN(CO)CC1            N#CN1[CH]CN(CO)CC1 + [H]            401
methoxycarbonyl  COC(=O)N1CCN(C#N)CC1       COC(=O)N1C[CH]N(C#N)CC1 + [H]       401
acetamido        CC(=O)NN1CCN(C#N)CC1       CC(=O)NN1C[CH]N(C#N)CC1 + [H]       401
fluoro           N#CN1CCN(F)CC1             N#CN1[CH]CN(F)CC1 + [H]             401
benzyl           N#CN1CCN(Cc2ccccc2)CC1     N#CN1[CH]CN(Cc2ccccc2)CC1 + [H]     401
isopropyl        CC(C)N1CCN(C#N)CC1         CC(C)N1C[CH]N(C#N)CC1 + [H]         402
phenyl           N#CN1CCN(c2ccccc2)CC1      N#CN1[CH]CN(c2ccccc2)CC1 + [H]      402
acetoxy          CC(=O)ON1CCN(C#N)CC1       CC(=O)ON1C[CH]N(C#N)CC1 + [H]       402
dimethylamino    CN(C)N1CCN(C#N)CC1         CN(C)N1C[CH]N(C#N)CC1 + [H]         402
ethynyl          C#CN1CCN(C#N)CC1           C#CN1C[CH]N(C#N)CC1 + [H]           402
nitro            N#CN1CCN([N+](=O)[O-])CC1  N#CN1[CH]CN([N+](=O)[O-])CC1 + [H]  402
cyano            N#CN1CCN(C#N)CC1           N#CN1[CH]CN(C#N)CC1 + [H]           402
trifluoromethyl  N#CN1CCN(C(F)(F)F)CC1      N#CN1[CH]CN(C(F)(F)F)CC1 + [H]      403
carboxy          N#CN1CCN(C(=O)O)CC1        N#CN1[CH]CN(C(=O)O)CC1 + [H]        403
formyl           N#CN1CCN(C=O)CC1           N#CN1[CH]CN(C=O)CC1 + [H]           403
methylsulfonyl   CS(=O)(=O)N1CCN(C#N)CC1    CS(=O)(=O)N1C[CH]N(C#N)CC1 + [H]    405
methylthio       CSN1CCN(C#N)CC1            CSN1C[CH]N(C#N)CC1 + [H]            406

substituent      molecule                 product                          bond dissociation enthalpy (kJ/mol)
acetamido        CC(=O)NCCC(C)C1CC1       CC(=O)NCC[CH]C1CC1 + [CH3]       360
phenyl           CC(CCc1ccccc1)C1CC1      [CH3] + [CH](CCc1ccccc1)C1CC1    361
amino            CC(CCN)C1CC1             [CH3] + NCC[CH]C1CC1             361
isopropyl        CC(C)CCC(C)C1CC1         CC(C)CC[CH]C1CC1 + [CH3]         362
aminomethyl      CC(CCCN)C1CC1            [CH3] + NCCC[CH]C1CC1            362
benzyl           CC(CCCc1ccccc1)C1CC1     [CH3] + [CH](CCCc1ccccc1)C1CC1   362
hydroxymethyl    CC(CCCO)C1CC1            [CH3] + OCCC[CH]C1CC1            362
methyl           CCCC(C)C1CC1             CCC[CH]C1CC1 + [CH3]             362
cyclopropyl      CC(CCC1CC1)C1CC1         [CH3] + [CH](CCC1CC1)C1CC1       362
H                CCC(C)C1CC1              CC[CH]C1CC1 + [CH3]              363
tert-butyl       CC(CCC(C)(C)C)C1CC1      [CH3] + CC(C)(C)CC[CH]C1CC1      363
ethyl            CCCCC(C)C1CC1            CCCC[CH]C1CC1 + [CH3]            363
mercapto         CC(CCS)C1CC1             [CH3] + SCC[CH]C1CC1             363
methylthio       CSCCC(C)C1CC1            CSCC[CH]C1CC1 + [CH3]            363
vinyl            C=CCCC(C)C1CC1           C=CCC[CH]C1CC1 + [CH3]           363
acetyl           CC(=O)CCC(C)C1CC1        CC(=O)CC[CH]C1CC1 + [CH3]        364
formyl           CC(CCC=O)C1CC1           [CH3] + O=CCC[CH]C1CC1           364
hydroxy          CC(CCO)C1CC1             [CH3] + OCC[CH]C1CC1             364
acetoxy          CC(=O)OCCC(C)C1CC1       CC(=O)OCC[CH]C1CC1 + [CH3]       365
bromo            CC(CCBr)C1CC1            [CH3] + BrCC[CH]C1CC1            365
trifluoromethyl  CC(CCC(F)(F)F)C1CC1      [CH3] + FC(F)(F)CC[CH]C1CC1      365
carboxy          CC(CCC(=O)O)C1CC1        [CH3] + O=C(O)CC[CH]C1CC1        365
fluoro           CC(CCF)C1CC1             [CH3] + FCC[CH]C1CC1             365
nitro            CC(CC[N+](=O)[O-])C1CC1  [CH3] + O=[N+]([O-])CC[CH]C1CC1  365
carbamoyl        CC(CCC(N)=O)C1CC1        [CH3] + NC(=O)CC[CH]C1CC1        365
methoxycarbonyl  COC(=O)CCC(C)C1CC1       COC(=O)CC[CH]C1CC1 + [CH3]       365
methylsulfonyl   CC(CCS(C)(=O)=O)C1CC1    [CH3] + CS(=O)(=O)CC[CH]C1CC1    366
ethynyl          C#CCCC(C)C1CC1           C#CCC[CH]C1CC1 + [CH3]           366
chloro           CC(CCCl)C1CC1            [CH3] + ClCC[CH]C1CC1            366
cyano            CC(CCC#N)C1CC1           [CH3] + N#CCC[CH]C1CC1           366
methoxy          COCCC(C)C1CC1            COCC[CH]C1CC1 + [CH3]            367
dimethylamino    CC(CCN(C)C)C1CC1         [CH3] + CN(C)CC[CH]C1CC1         367

**Proton affinity**

substituent      molecule                           product                                proton affinity (kJ/mol)
nitro            O=C(NC[N+](=O)[O-])OC[N+](=O)[O-]  O=[N+]([O-])CNC(=[OH+])OC[N+](=O)[O-]  786
cyano            N#CCNC(=O)OC[N+](=O)[O-]           N#CCNC(=[OH+])OC[N+](=O)[O-]           792
fluoro           O=C(NCF)OC[N+](=O)[O-]             O=[N+]([O-])COC(=[OH+])NCF             794
trifluoromethyl  O=C(NCC(F)(F)F)OC[N+](=O)[O-]      O=[N+]([O-])COC(=[OH+])NCC(F)(F)F      800
chloro           O=C(NCCl)OC[N+](=O)[O-]            O=[N+]([O-])COC(=[OH+])NCCl            800
bromo            O=C(NCBr)OC[N+](=O)[O-]            O=[N+]([O-])COC(=[OH+])NCBr            801
mercapto         O=C(NCS)OC[N+](=O)[O-]             O=[N+]([O-])COC(=[OH+])NCS             815
hydroxy          O=C(NCO)OC[N+](=O)[O-]             O=[N+]([O-])COC(=[OH+])NCO             821
ethynyl          C#CCNC(=O)OC[N+](=O)[O-]           C#CCNC(=[OH+])OC[N+](=O)[O-]           822
methylsulfonyl   CS(=O)(=O)CNC(=O)OC[N+](=O)[O-]    CS(=O)(=O)CNC(=[OH+])OC[N+](=O)[O-]    823
formyl           O=CCNC(=O)OC[N+](=O)[O-]           O=CCNC(=[OH+])OC[N+](=O)[O-]           827
carboxy          O=C(O)CNC(=O)OC[N+](=O)[O-]        O=C(O)CNC(=[OH+])OC[N+](=O)[O-]        827
H                CNC(=O)OC[N+](=O)[O-]              CNC(=[OH+])OC[N+](=O)[O-]              829
vinyl            C=CCNC(=O)OC[N+](=O)[O-]           C=CCNC(=[OH+])OC[N+](=O)[O-]           832
methyl           CCNC(=O)OC[N+](=O)[O-]             CCNC(=[OH+])OC[N+](=O)[O-]             834
methoxy          COCNC(=O)OC[N+](=O)[O-]            COCNC(=[OH+])OC[N+](=O)[O-]            835
ethyl            CCCNC(=O)OC[N+](=O)[O-]            CCCNC(=[OH+])OC[N+](=O)[O-]            837
isopropyl        CC(C)CNC(=O)OC[N+](=O)[O-]         CC(C)CNC(=[OH+])OC[N+](=O)[O-]         838
cyclopropyl      O=C(NCC1CC1)OC[N+](=O)[O-]         O=[N+]([O-])COC(=[OH+])NCC1CC1         842
tert-butyl       CC(C)(C)CNC(=O)OC[N+](=O)[O-]      CC(C)(C)CNC(=[OH+])OC[N+](=O)[O-]      843
methylthio       CSCNC(=O)OC[N+](=O)[O-]            CSCNC(=[OH+])OC[N+](=O)[O-]            844
phenyl           O=C(NCc1ccccc1)OC[N+](=O)[O-]      O=[N+]([O-])COC(=[OH+])NCc1ccccc1      851
acetyl           CC(=O)CNC(=O)OC[N+](=O)[O-]        CC(=O)CNC(=[OH+])OC[N+](=O)[O-]        851
acetoxy          CC(=O)OCNC(=O)OC[N+](=O)[O-]       CC(=O)OCNC(=[OH+])OC[N+](=O)[O-]       855
methoxycarbonyl  COC(=O)CNC(=O)OC[N+](=O)[O-]       COC(=O)CNC(=[OH+])OC[N+](=O)[O-]       856
benzyl           O=C(NCCc1ccccc1)OC[N+](=O)[O-]     O=[N+]([O-])COC(=[OH+])NCCc1ccccc1     862
hydroxymethyl    O=C(NCCO)OC[N+](=O)[O-]            O=[N+]([O-])COC(=[OH+])NCCO            867
amino            NCNC(=O)OC[N+](=O)[O-]             NCNC(=[OH+])OC[N+](=O)[O-]             873